## Calculated enthalpies of isomers (gas phase, 298.15 K)

### C4H10BNO2 (±1.5 kJ/mol)

{"isomer": "CC/C(=N\\C)B(O)O", "delta_h_relative_to_the_lowest_isomer_listed_kj_per_mol": 0}
{"isomer": "CN(C)/C=C/B(O)O", "delta_h_relative_to_the_lowest_isomer_listed_kj_per_mol": 18}

### C16H18ClNOS (±1.3 kJ/mol)

{"isomer": "CO[C@H]1C[C@H](Cl)[C@@H](SCc2ccc3ncccc3c2)C1", "delta_h_relative_to_the_lowest_isomer_listed_kj_per_mol": 0}
{"isomer": "CO[C@@H]1C[C@H](Cl)[C@@H](SCc2ccc3ncccc3c2)C1", "delta_h_relative_to_the_lowest_isomer_listed_kj_per_mol": 2}
{"isomer": "CO[C@H]1C[C@H](Cl)[C@H](SCc2ccc3ncccc3c2)C1", "delta_h_relative_to_the_lowest_isomer_listed_kj_per_mol": 4}
{"isomer": "CO[C@H]1C[C@@H](Cl)[C@@H](SCc2ccc3ncccc3c2)C1", "delta_h_relative_to_the_lowest_isomer_listed_kj_per_mol": 9}

### C4H4F3N (±0.8 kJ/mol)

{"isomer": "N=C/C=C/C(F)(F)F", "delta_h_relative_to_the_lowest_isomer_listed_kj_per_mol": 0}
{"isomer": "N=C/C=C\\C(F)(F)F", "delta_h_relative_to_the_lowest_isomer_listed_kj_per_mol": 17}

### C12H20N6O5S (±1.4 kJ/mol)

{"isomer": "CN[C@H]1CCCCO[C@@]1(NS(=O)(=O)c1cnc(N)nn1)C(=O)OC", "delta_h_relative_to_the_lowest_isomer_listed_kj_per_mol": 0}
{"isomer": "CN[C@H]1CCCCO[C@]1(NS(=O)(=O)c1cnc(N)nn1)C(=O)OC", "delta_h_relative_to_the_lowest_isomer_listed_kj_per_mol": 0}

### C13H26 (±1 kJ/mol)

{"isomer": "C[C@H]1CCCCC[C@H](C(C)(C)C)C1", "delta_h_relative_to_the_lowest_isomer_listed_kj_per_mol": 0}
{"isomer": "C[C@H]1CCCCC[C@@H](C(C)(C)C)C1", "delta_h_relative_to_the_lowest_isomer_listed_kj_per_mol": 3}

### C6H14N2 (±0.8 kJ/mol)

{"isomer": "CN(C)/C=C/N(C)C", "delta_h_relative_to_the_lowest_isomer_listed_kj_per_mol": 0}
{"isomer": "CN(C)/C=C\\N(C)C", "delta_h_relative_to_the_lowest_isomer_listed_kj_per_mol": 8}

### C6H8FNO2 (±0.8 kJ/mol)

{"isomer": "CC(=O)N/C=C\\[C@H](F)C=O", "delta_h_relative_to_the_lowest_isomer_listed_kj_per_mol": 0}
{"isomer": "CC(=O)N/C=C/[C@H](F)C=O", "delta_h_relative_to_the_lowest_isomer_listed_kj_per_mol": 10}

### C10H9ClO2 (±1 kJ/mol)

{"isomer": "COC(=O)/C=C/c1ccc(Cl)cc1", "delta_h_relative_to_the_lowest_isomer_listed_kj_per_mol": 0}
{"isomer": "COC(=O)/C=C\\c1ccc(Cl)cc1", "delta_h_relative_to_the_lowest_isomer_listed_kj_per_mol": 20}